## Bond dissociation enthalpies (calculated, isolated molecules, 298.15 K, some bonds left out, from a machine-learned potential, ±0.5 kcal/mol)

### N#CCC(C=O)c1ccncc1

| bond | radicals formed | bond dissociation enthalpy (kcal/mol) |
| --- | --- | --- |
| C-C | [C]#N + [CH2]C(C=O)c1ccncc1 | 120.3 |
| C-H | N#CCC(C=O)c1[c]cncc1 + [H] (hydrogen atom) | 113.2 |
| C-H | N#CCC(C=O)c1c[c]ncc1 + [H] (hydrogen atom) | 107.8 |
| C-H | N#C[CH]C(C=O)c1ccncc1 + [H] (hydrogen atom) | 94.3 |
| C-C | N#CC[CH]C=O + [c]1ccncc1 | 93.4 |
| C-H | N#CCC([C]=O)c1ccncc1 + [H] (hydrogen atom) | 91.1 |
| C-H | N#CC[C](C=O)c1ccncc1 + [H] (hydrogen atom) | 84.6 |
| C-C | N#CC[CH]c1ccncc1 + [CH]=O (formyl radical) | 71.9 |
| C-C | [CH2]C#N + O=C[CH]c1ccncc1 | 66.1 |

### O=CCC(=O)c1cccc(Br)c1

| bond | radicals formed | bond dissociation enthalpy (kcal/mol) |
| --- | --- | --- |
| C-H | O=CCC(=O)c1cc[c]c(Br)c1 + [H] (hydrogen atom) | 114.2 |
| C-H | O=CCC(=O)c1[c]c(Br)ccc1 + [H] (hydrogen atom) | 113.5 |
| C-H | O=CCC(=O)c1c[c]cc(Br)c1 + [H] (hydrogen atom) | 113.2 |
| C-H | O=CCC(=O)c1[c]ccc(Br)c1 + [H] (hydrogen atom) | 113.0 |
| C-C | O=[C]CC=O + Brc1c[c]ccc1 | 98.2 |
| C-H | O=C[CH]C(=O)c1cccc(Br)c1 + [H] (hydrogen atom) | 90.1 |
| C-H | O=[C]CC(=O)c1cccc(Br)c1 + [H] (hydrogen atom) | 89.8 |
| C-Br | O=CCC(=O)c1c[c]ccc1 + [Br] (bromine atom) | 81.6 |
| C-C | [CH]=O (formyl radical) + [CH2]C(=O)c1cccc(Br)c1 | 76.2 |
| C-C | [CH2]C=O + O=[C]c1cccc(Br)c1 | 75.8 |

### FN1CCOC(Br)C1

| bond | radicals formed | bond dissociation enthalpy (kcal/mol) |
| --- | --- | --- |
| C-H | FN1C[CH]OC(Br)C1 + [H] (hydrogen atom) | 97.4 |
| C-H | FN1CCO[C](Br)C1 + [H] (hydrogen atom) | 95.9 |
| C-H | FN1[CH]COC(Br)C1 + [H] (hydrogen atom) | 95.2 |
| F-N | [F] (fluorine atom) + BrC1C[N]CCO1 | 68.6 |
| C-Br | FN1C[CH]OCC1 + [Br] (bromine atom) | 66.9 |

### NS(=O)(=O)C(=O)C1CCCCNC1

| bond | radicals formed | bond dissociation enthalpy (kcal/mol) |
| --- | --- | --- |
| N-H | [NH]S(=O)(=O)C(=O)C1CCCCNC1 + [H] (hydrogen atom) | 109.0 |
| C-H | NS(=O)(=O)C(=O)C1CC[CH]CNC1 + [H] (hydrogen atom) | 99.0 |
| C-H | NS(=O)(=O)C(=O)C1C[CH]CCNC1 + [H] (hydrogen atom) | 97.7 |
| C-H | NS(=O)(=O)C(=O)C1[CH]CCCNC1 + [H] (hydrogen atom) | 96.6 |
| N-H | NS(=O)(=O)C(=O)C1CCCC[N]C1 + [H] (hydrogen atom) | 95.2 |
| C-H | NS(=O)(=O)C(=O)C1CCC[CH]NC1 + [H] (hydrogen atom) | 92.0 |
| C-H | NS(=O)(=O)C(=O)C1[CH]NCCCC1 + [H] (hydrogen atom) | 90.4 |
| C-H | NS(=O)(=O)C(=O)[C]1CCCCNC1 + [H] (hydrogen atom) | 84.2 |
| C-C | NS(=O)(=O)[C]=O + [CH]1CCCCNC1 | 83.4 |
| N-S | [NH2] (amino radical) + O=C(C1CCCCNC1)[S](=O)=O | 71.3 |
| C-S | N[S](=O)=O + O=[C]C1CCCCNC1 | 62.0 |

### COC(=O)c1cccc(CCO)c1

| bond | radicals formed | bond dissociation enthalpy (kcal/mol) |
| --- | --- | --- |
| C-H | COC(=O)c1[c]ccc(CCO)c1 + [H] (hydrogen atom) | 113.9 |
| C-H | COC(=O)c1[c]c(CCO)ccc1 + [H] (hydrogen atom) | 113.5 |
| C-H | COC(=O)c1c[c]cc(CCO)c1 + [H] (hydrogen atom) | 113.0 |
| C-H | COC(=O)c1cc[c]c(CCO)c1 + [H] (hydrogen atom) | 112.8 |
| C-C | CO[C]=O + OCCc1c[c]ccc1 | 107.6 |
| O-H | COC(=O)c1cccc(CC[O])c1 + [H] (hydrogen atom) | 105.6 |
| C-C | COC(=O)c1c[c]ccc1 + [CH2]CO | 104.3 |
| C-O | C[O] (methoxy radical) + O=[C]c1cccc(CCO)c1 | 100.7 |
| C-O | [CH2]Cc1cccc(C(=O)OC)c1 + [OH] (hydroxyl radical) | 95.4 |
| C-H | COC(=O)c1cccc(C[CH]O)c1 + [H] (hydrogen atom) | 95.3 |
| C-H | COC(=O)c1cccc([CH]CO)c1 + [H] (hydrogen atom) | 90.4 |
| C-O | [CH3] (methyl radical) + [O]C(=O)c1cccc(CCO)c1 | 87.7 |
| C-C | [CH2]c1cccc(C(=O)OC)c1 + [CH2]O | 75.7 |

### C=CC(O)=CC(=O)CS(C)(=O)=O

| bond | radicals formed | bond dissociation enthalpy (kcal/mol) |
| --- | --- | --- |
| C-H | C=CC(O)=[C]C(=O)CS(C)(=O)=O + [H] (hydrogen atom) | 117.5 |
| C-H | [CH]=CC(O)=CC(=O)CS(C)(=O)=O + [H] (hydrogen atom) | 112.9 |
| C-C | [CH]=C(O)C=C + CS(=O)(=O)C[C]=O | 112.7 |
| C-O | C=C[C]=CC(=O)CS(C)(=O)=O + [OH] (hydroxyl radical) | 110.5 |
| C-H | C=[C]C(O)=CC(=O)CS(C)(=O)=O + [H] (hydrogen atom) | 106.4 |
| C-H | [CH2]S(=O)(=O)CC(=O)C=C(O)C=C + [H] (hydrogen atom) | 104.6 |
| C-H | C=CC(O)=CC(=O)[CH]S(C)(=O)=O + [H] (hydrogen atom) | 98.1 |
| O-H | C=CC([O])=CC(=O)CS(C)(=O)=O + [H] (hydrogen atom) | 96.8 |
| C-C | C=CC(O)=C[C]=O + [CH2]S(C)(=O)=O | 89.9 |
| C-S | C=CC(O)=CC(=O)C[S](=O)=O + [CH3] (methyl radical) | 73.8 |
| C-S | [CH2]C(=O)C=C(O)C=C + C[S](=O)=O | 64.4 |

### COc1cc(CN)[nH]n1

| bond | radicals formed | bond dissociation enthalpy (kcal/mol) |
| --- | --- | --- |
| C-H | COc1[c]c(CN)[nH]n1 + [H] (hydrogen atom) | 121.6 |
| C-O | C[O] (methoxy radical) + NCc1c[c]n[nH]1 | 107.5 |
| C-C | COc1c[c][nH]n1 + [CH2]N | 104.1 |
| N-H | COc1cc(C[NH])[nH]n1 + [H] (hydrogen atom) | 100.2 |
| C-H | [CH2]Oc1cc(CN)[nH]n1 + [H] (hydrogen atom) | 98.3 |
| N-H | COC1=N[N]C(CN)=C1 + [H] (hydrogen atom) | 97.4 |
| C-H | COc1cc([CH]N)[nH]n1 + [H] (hydrogen atom) | 83.6 |
| C-N | [CH2]c1cc(OC)n[nH]1 + [NH2] (amino radical) | 74.6 |
| C-O | [CH3] (methyl radical) + NCc1cc([O])n[nH]1 | 64.1 |

### CCN1CCC(C(C)=O)CC1

| bond | radicals formed | bond dissociation enthalpy (kcal/mol) |
| --- | --- | --- |
| C-H | [CH2]CN1CCC(C(C)=O)CC1 + [H] (hydrogen atom) | 100.9 |
| C-H | CCN1C[CH]C(C(C)=O)CC1 + [H] (hydrogen atom) | 100.7 |
| C-H | [CH2]C(=O)C1CCN(CC)CC1 + [H] (hydrogen atom) | 96.0 |
| C-H | C[CH]N1CCC(C(C)=O)CC1 + [H] (hydrogen atom) | 92.2 |
| C-H | CCN1[CH]CC(C(C)=O)CC1 + [H] (hydrogen atom) | 91.7 |
| C-H | CCN1CC[C](C(C)=O)CC1 + [H] (hydrogen atom) | 88.8 |
| C-C | CCN1CCC([C]=O)CC1 + [CH3] (methyl radical) | 83.9 |
| C-C | CCN1CC[CH]CC1 + C[C]=O (acetyl radical) | 82.5 |
| C-C | [CH3] (methyl radical) + [CH2]N1CCC(C(C)=O)CC1 | 81.4 |
| C-N | [CH2]C (ethyl radical) + CC(=O)C1CC[N]CC1 | 80.8 |